Bonds broken and formed, computed (isolated molecules, 298.15 K, bond dissociation enthalpies in kcal/mol, from a machine-learned potential, ±0.5 kcal/mol)

CC(CCBr)C1CC1 + N (ammonia) -> CN (methylamine) + BrCCCC1CC1: ΔH 13.0 kcal/mol
  broken: C-C in CC(CCBr)C1CC1 87.2, N-H in N (ammonia) 107.2
  formed: C-N in CN (methylamine) 84.2, C-H in BrCCCC1CC1 97.2